**Bond lengths and angles of O=C(N[C@H]1CC[C@H](Cl)CN1C(=O)Nc1ccnnc1)c1c[nH]nn1, calculated (isolated molecules, atoms numbered as in the SMILES, hydrogens last)**

bond: length (Å)
O1=C2: 1.228
C2-N3: 1.346
N3-C4: 1.456
C4-C5: 1.527
C5-C6: 1.523
C6-C7: 1.520
C7-Cl8: 1.793
C7-C9: 1.517
C9-N10: 1.450
N10-C11: 1.385
C11=O12: 1.215
C11-N13: 1.381
N13-C14: 1.389
C14:C15: 1.382
C15:C16: 1.393
C16:N17: 1.329
N17:N18: 1.337
N18:C19: 1.323
C2-C20: 1.473
C20:C21: 1.371
C21:N22: 1.345
N22:N23: 1.344
N23:N24: 1.297
N10-C4: 1.449
C19:C14: 1.405
N24:C20: 1.362

angle: value (degrees)
O1-C2-N3: 124.1
O1-C2-C20: 121.5
N3-C2-C20: 114.3
C2-N3-C4: 122.1
N3-C4-C5: 109.7
N3-C4-N10: 112.8
C5-C4-N10: 110.2
C4-C5-C6: 112.5
C5-C6-C7: 110.7
C6-C7-Cl8: 110.0
C6-C7-C9: 110.7
Cl8-C7-C9: 110.1
C7-C9-N10: 112.1
C9-N10-C11: 117.6